Calculated conformers (gas phase, atoms numbered as in the SMILES, hydrogens last, ±0.1 kcal/mol)

CN(C)[C@]1(CC[C@@H](F)C2CCC2)CCCN[C@@H]1COC1CCC1:

{"conformer": "1", "shape": "C1-N2-C4-C5 86°; N2-C4-C5-C6 -63°; C4-C5-C6-C7 -169°; C5-C6-C7-F8 63°; C6-C7-C9-C10 -64°; N2 on C4 equatorial; C5 on C4 axial; C18 on C17 axial", "relative_energy_kcal_per_mol": 0.00}
{"conformer": "2", "shape": "C1-N2-C4-C5 -68°; N2-C4-C5-C6 -34°; C4-C5-C6-C7 -64°; C5-C6-C7-F8 180°; C6-C7-C9-C10 -61°; N2 on C4 equatorial; C5 on C4 axial; C18 on C17 axial", "relative_energy_kcal_per_mol": 1.10}
{"conformer": "3", "shape": "C1-N2-C4-C5 47°; N2-C4-C5-C6 60°; C4-C5-C6-C7 -175°; C5-C6-C7-F8 -56°; C6-C7-C9-C10 70°", "relative_energy_kcal_per_mol": 1.26}
{"conformer": "4", "shape": "C1-N2-C4-C5 -42°; N2-C4-C5-C6 -65°; C4-C5-C6-C7 -174°; C5-C6-C7-F8 64°; C6-C7-C9-C10 174°; N2 on C4 axial; C5 on C4 equatorial; C18 on C17 equatorial", "relative_energy_kcal_per_mol": 3.41}
{"conformer": "5", "shape": "C1-N2-C4-C5 -70°; N2-C4-C5-C6 -64°; C4-C5-C6-C7 162°; C5-C6-C7-F8 -62°; C6-C7-C9-C10 36°; N2 on C4 equatorial; C5 on C4 axial; C18 on C17 axial", "relative_energy_kcal_per_mol": 3.75}

CN(C)[C@]1(CCCn2ncnn2)CC[C@H]2CCCCC[C@@H]2C1:

{"conformer": "1", "shape": "C1-N2-C4-C5 -65°; N2-C4-C5-C6 -48°; C4-C5-C6-C7 -165°; C5-C6-C7-N8 62°; C6-C7-N8-N9 -105°; N2 on C4 equatorial; C5 on C4 axial; C16 on C15 equatorial; C20 on C21 equatorial", "relative_energy_kcal_per_mol": 0.00}
{"conformer": "2", "shape": "C1-N2-C4-C5 -169°; N2-C4-C5-C6 53°; C4-C5-C6-C7 -179°; C5-C6-C7-N8 -179°; C6-C7-N8-N9 -82°; N2 on C4 equatorial; C5 on C4 axial; C16 on C15 equatorial; C20 on C21 equatorial", "relative_energy_kcal_per_mol": 1.17}
{"conformer": "3", "shape": "C1-N2-C4-C5 -87°; N2-C4-C5-C6 68°; C4-C5-C6-C7 167°; C5-C6-C7-N8 -65°; C6-C7-N8-N9 -68°; N2 on C4 equatorial; C5 on C4 axial; C16 on C15 equatorial; C20 on C21 equatorial", "relative_energy_kcal_per_mol": 2.16}
{"conformer": "4", "shape": "C1-N2-C4-C5 84°; N2-C4-C5-C6 -58°; C4-C5-C6-C7 -170°; C5-C6-C7-N8 -176°; C6-C7-N8-N9 74°; N2 on C4 equatorial; C5 on C4 axial; C16 on C15 equatorial; C20 on C21 equatorial", "relative_energy_kcal_per_mol": 2.56}
{"conformer": "5", "shape": "C1-N2-C4-C5 -63°; N2-C4-C5-C6 -56°; C4-C5-C6-C7 175°; C5-C6-C7-N8 -64°; C6-C7-N8-N9 -68°", "relative_energy_kcal_per_mol": 3.85}